## Calculated electron affinities of radicals (isolated molecules, 298.15 K, ±2 kJ/mol)

| radical | anion | electron affinity (kJ/mol) |
| --- | --- | --- |
| COC(=O)C1=C[N]C(C(C)(C)C)=N1 | COC(=O)c1c[n-]c(C(C)(C)C)n1 | 302 |
| COC(=O)C1=C[N]C(C(F)(F)F)=N1 | COC(=O)c1c[n-]c(C(F)(F)F)n1 | 376 |
| COC(=O)C1=C[N]C(C2CC2)=N1 | COC(=O)c1c[n-]c(C2CC2)n1 | 287 |